Geometry, computed (gas phase, Å, at the energy minimum):

27
C10H16O
C -1.041 1.455 -1.603
H 0.838 1.179 -2.724
H -1.476 0.400 2.546
H -2.022 0.974 -1.592
C -0.401 0.120 0.578
H -1.191 2.489 -1.927
C 0.854 -1.906 1.422
H 2.955 -2.085 1.815
H 0.095 1.213 2.403
C -0.147 0.748 -2.572
C -0.470 -0.369 -3.224
H 1.721 -0.038 0.902
H 0.511 1.937 -0.185
H 1.146 -0.969 -0.459
H -1.170 3.050 1.262
C -1.338 2.019 0.956
C 0.889 -0.662 0.561
H 0.221 -0.847 -3.903
H -2.398 1.879 0.743
H 2.001 -3.549 2.165
C 2.127 -2.712 1.486
C -0.794 0.890 1.857
O -0.144 -2.242 2.022
C -0.473 1.458 -0.194
H -1.441 -0.830 -3.096
H 2.377 -3.080 0.490
H -1.229 -0.523 0.271

Structure: C=CC[C@H]1CC[C@@H]1CC(C)=O

34
C11H22O
H 0.987 1.326 -0.317
H -1.581 0.815 -3.028
H -2.151 0.556 -1.381
H 0.523 1.920 1.990
H 2.897 -1.001 1.835
O -1.296 -0.701 0.935
C 1.023 0.511 -2.703
C 0.485 0.350 -0.267
H 2.295 -0.802 -0.560
C -0.050 0.077 -1.700
H 2.710 0.685 1.379
C -0.583 0.525 0.814
C 0.057 0.941 2.138
H -3.141 0.203 1.195
H -2.355 -0.337 2.694
H 1.038 -1.640 0.335
C 1.106 -0.063 2.599
H 0.620 -1.020 2.801
C 2.165 -0.255 1.522
H 1.963 -0.017 -2.542
H 0.524 -2.016 -1.894
H 1.218 1.582 -2.626
H -1.289 1.306 0.510
H -1.142 1.961 -1.761
C -0.372 -1.398 -1.946
C -2.509 -0.574 1.639
H 0.695 0.300 -3.722
H -1.090 -1.771 -1.220
C -1.306 0.903 -1.976
H -0.712 1.078 2.899
H -0.793 -1.514 -2.947
H -3.021 -1.531 1.568
C 1.525 -0.673 0.202
H 1.561 0.272 3.533

Structure: CO[C@H]1CCCC[C@H]1C(C)(C)C

31
C11H18O2
H -2.369 1.370 -1.991
H 1.909 4.154 -0.323
H -0.755 -1.130 1.107
H 1.692 -0.647 -0.632
H -2.643 -1.495 -0.603
H -0.017 0.772 -2.115
H 0.049 4.621 1.030
C -0.459 1.039 -1.160
H 0.367 3.593 -0.997
C 0.253 -3.282 2.183
H -0.123 1.264 0.914
C 1.575 2.046 -0.125
H -2.331 -2.829 -1.741
H -2.171 -3.072 0.022
C 1.070 3.470 -0.169
C 0.040 -1.483 0.444
C -1.751 1.362 -1.104
O 0.428 3.742 1.072
H -2.218 1.631 -0.164
C 0.458 1.007 0.025
C 0.668 -2.704 1.057
C -0.589 -1.948 -0.871
H 0.745 -4.159 2.577
H 2.139 1.844 -1.040
H 1.508 -3.119 0.510
H -0.584 -2.885 2.743
C -2.029 -2.374 -0.804
H 2.268 1.948 0.713
H 1.730 -0.339 1.102
C 1.075 -0.379 0.229
O 0.064 -2.020 -1.888

Structure: C=C[C@H](CCO)C[C@H](C=C)C(C)=O

31
C11H18O2
C -0.062 0.593 -0.547
H -3.830 -0.184 -1.959
H 1.034 -1.417 2.891
C 1.397 1.863 1.034
C -0.527 -0.778 -1.030
H -2.751 -0.387 0.614
H 1.581 -0.208 0.622
H -1.493 -0.106 -2.845
C -0.071 0.105 1.924
C 1.788 -1.181 -2.007
H -0.925 1.225 -0.337
H 2.155 -0.192 -1.767
H 1.546 0.207 3.329
H -0.853 -1.359 -0.161
O -3.327 -0.722 -0.082
H 2.472 -1.845 -2.515
C 0.778 0.526 0.725
H -2.834 0.995 -1.126
C 0.552 -1.579 -1.705
H 0.018 -0.454 3.984
O -1.283 0.184 1.913
C -2.977 -0.076 -1.291
H 3.097 3.057 1.381
C 0.675 -0.412 3.121
C -1.748 -0.688 -1.954
H -2.001 -1.696 -2.289
C 2.704 2.071 1.180
H 0.507 1.093 -1.333
H 0.705 2.694 1.121
H 3.414 1.259 1.092
H 0.258 -2.587 -1.982

Structure: C=C[C@H](CCO)C[C@@H](C=C)C(C)=O

26
C7H12N2O5
H -3.212 -3.006 1.257
O -1.347 -1.863 -1.162
H -0.223 -0.037 0.704
H -0.547 2.542 -0.689
H 3.201 2.599 2.973
C 0.005 -1.383 -1.441
H 2.941 3.800 1.674
C -1.633 -2.176 0.108
H -3.734 -2.115 -0.196
C -2.993 -2.795 0.217
H -3.022 -3.711 -0.370
O 1.067 2.552 0.504
H 1.211 -2.311 -2.780
N 0.353 -1.788 -2.745
C -0.029 0.150 -1.323
C 1.553 2.179 1.705
O 0.078 0.856 -2.308
O 0.950 1.464 2.465
N -0.198 0.619 -0.064
C 2.920 2.745 1.936
C -0.232 2.018 0.204
H -0.891 2.210 1.045
H 0.387 -0.992 -3.367
O -0.883 -1.978 1.037
H 3.626 2.228 1.289
H 0.652 -1.807 -0.675

Structure: CC(=O)OCNC(=O)[C@H](N)OC(C)=O

27
C11H11F3O2
H 0.842 -2.050 -1.189
C 1.744 -1.880 -0.621
O 2.661 -2.921 -0.627
H 2.975 -0.735 0.586
F 2.608 -3.261 -2.824
C 1.120 0.364 0.223
C 1.646 1.570 0.689
H -1.136 3.502 0.567
H -2.726 0.539 -0.997
H -4.386 0.952 0.772
C 2.015 -0.788 0.087
H -2.899 2.267 -0.684
C -2.535 1.326 -0.268
H -0.681 -0.622 -0.437
F 1.324 -4.431 -1.569
C -0.507 2.625 0.473
C -3.324 1.017 1.002
C 2.510 -3.820 -1.618
H 1.259 3.624 1.163
H -3.182 1.823 1.728
H -2.041 -0.196 1.802
C -1.062 1.427 0.014
C 0.837 2.694 0.809
O -2.972 -0.233 1.565
C -0.241 0.308 -0.100
H 2.695 1.627 0.947
F 3.457 -4.726 -1.491

Structure: OCCc1cccc(/C=C/OC(F)(F)F)c1